Computed conformers (gas phase, atoms numbered as in the SMILES, hydrogens last, machine-learned potential, ±0.004 eV):

c1cc2c(cn1)S[C@@H]1NCCC[C@H]1C2

conformer: shape | ΔE (eV)
1: S7 on C8 equatorial; C14 on C13 equatorial | 0.000
2: differs in other angles | 0.223
3: differs in other angles | 0.324

O=CCC(=O)[C@@H](O)OC(F)(F)F

1: O1-C2-C3-C4 1°; C2-C3-C4-O5 113°; C3-C4-C6-O7 176°; C4-C6-O7-H17 18°; C4-C6-O8-C9 143°; hydrogen bond O7-H···O5 2.06 Å | 0.000
2: O1-C2-C3-C4 -138°; C2-C3-C4-O5 -69°; C3-C4-C6-O7 177°; C4-C6-O7-H17 20°; C4-C6-O8-C9 146°; hydrogen bond O7-H···O5 2.09 Å | 0.048
3: O1-C2-C3-C4 140°; C2-C3-C4-O5 41°; C3-C4-C6-O7 176°; C4-C6-O7-H17 18°; C4-C6-O8-C9 148°; hydrogen bond O7-H···O5 2.07 Å | 0.048
4: O1-C2-C3-C4 6°; C2-C3-C4-O5 104°; C3-C4-C6-O7 169°; C4-C6-O7-H17 21°; C4-C6-O8-C9 -55°; hydrogen bond O7-H···O5 2.08 Å | 0.107

CSC(=O)COC(F)(F)F

1: C1-S2-C3-O4 -1°; S2-C3-C5-O6 -5°; C3-C5-O6-C7 -107°; C5-O6-C7-F8 54° | 0.000
2: C1-S2-C3-O4 0°; S2-C3-C5-O6 9°; C3-C5-O6-C7 -157°; C5-O6-C7-F8 63° | 0.001
3: C1-S2-C3-O4 2°; S2-C3-C5-O6 -171°; C3-C5-O6-C7 93°; C5-O6-C7-F8 68° | 0.066
4: C1-S2-C3-O4 0°; S2-C3-C5-O6 180°; C3-C5-O6-C7 -179°; C5-O6-C7-F8 60° | 0.083

COC(N)(CC=O)OC

1: C1-O2-C3-N4 -177°; O2-C3-N4-H13 -161°; O2-C3-C5-C6 -48°; C3-C5-C6-O7 125°; O2-C3-O8-C9 57° | 0.000
2: C1-O2-C3-N4 -54°; O2-C3-N4-H13 76°; O2-C3-C5-C6 69°; C3-C5-C6-O7 7°; O2-C3-O8-C9 55°; hydrogen bond N4-H···O7 2.21 Å | 0.029
3: C1-O2-C3-N4 -175°; O2-C3-N4-H13 26°; O2-C3-C5-C6 50°; C3-C5-C6-O7 82°; O2-C3-O8-C9 -69°; hydrogen bond N4-H···O7 2.30 Å | 0.035
4: C1-O2-C3-N4 -51°; O2-C3-N4-H13 159°; O2-C3-C5-C6 66°; C3-C5-C6-O7 26°; O2-C3-O8-C9 54°; hydrogen bond N4-H···O7 2.13 Å | 0.053
5: C1-O2-C3-N4 175°; O2-C3-N4-H13 162°; O2-C3-C5-C6 -83°; C3-C5-C6-O7 126°; O2-C3-O8-C9 -57° | 0.080

C[C@@H](CC#N)c1ccccc1

1: C1-C2-C3-C4 -61°; C1-C2-C6-C7 -58° | 0.000
2: C1-C2-C3-C4 59°; C1-C2-C6-C7 -45° | 0.009

CC#C[C@@H]1CCC=C1CF

conformer: shape; ΔE (eV)
1: C7-C8-C9-F10 124°; 0.000
2: C7-C8-C9-F10 0°; 0.007
3: C7-C8-C9-F10 -110°; 0.075